**Calculated electron affinities of radicals (gas phase, 298.15 K, ±2 kJ/mol)**

{"radical": "C#Cc1cnc(C([NH])=O)nc1", "anion": "C#Cc1cnc(C([NH-])=O)nc1", "electron_affinity_kj_per_mol": 293.7}
{"radical": "[C]#Cc1cnc(C(N)=O)nc1", "anion": "[C-]#Cc1cnc(C(N)=O)nc1", "electron_affinity_kj_per_mol": 377.5}